Geometry, calculated (isolated molecules, Å, at the energy minimum)

38
C12H24O2
C 1.0963 -0.0326 0.7592
H -1.1690 -2.3094 2.0545
C 3.6304 -0.5887 -0.9607
H 3.4713 -1.2420 -0.1055
C -4.7997 -1.5801 0.5422
H -3.6585 -0.5192 2.0333
C 3.2697 1.6129 -2.0398
H 4.3472 1.6442 -2.2006
H 0.6395 2.2453 -1.7810
H 1.9133 -0.6908 1.0562
H -4.5185 -2.5704 0.8950
C -0.1808 -0.8769 0.7658
C -0.2463 -1.7326 2.0250
C 2.9443 0.7659 -0.8104
H 1.0302 0.7430 1.5280
H 2.8144 1.1774 -2.9320
H -2.4177 1.4370 -0.5631
O -2.5204 -0.9621 0.3767
H -4.8979 -1.6157 -0.5410
H 2.9195 2.6392 -1.9491
H 3.2552 -1.1010 -1.8490
O -0.5382 2.0447 -0.1060
H 4.7058 -0.4588 -1.0824
H 0.5938 -2.4256 2.0685
H -0.2051 -1.1007 2.9147
H 1.3291 2.7348 -0.2272
H -0.1521 -1.5400 -0.1061
H 3.3523 1.2707 0.0732
H -5.7656 -1.3180 0.9718
C 0.7317 1.9693 -0.7257
H -1.1572 0.5466 -1.4157
H -1.6350 0.4631 1.5893
C -3.7559 -0.5667 0.9425
H -4.0382 0.4323 0.5935
C -1.4240 1.0007 -0.4570
H 1.0639 -0.0514 -1.3843
C 1.4293 0.6121 -0.5911
C -1.4570 -0.0566 0.6382

Structure: CCO[C@@H]1COC[C@@H](C(C)C)C[C@H]1C

38
C12H24O2
C -0.1486 -1.8540 0.9714
C -1.4202 -0.5527 -0.8352
C 1.0430 -0.1065 -1.5340
C -2.0567 -0.1330 2.7098
C 2.5753 1.3485 -0.0947
O -1.4814 0.1211 1.4448
H 0.9526 -2.2317 -1.1432
H -0.6501 1.1177 -1.9447
H -3.0713 -0.5281 2.5778
C 1.4258 -1.3407 -0.7177
H -2.9554 0.9338 -0.5355
C -2.7922 0.0410 -1.1379
H -2.6656 1.9111 2.9440
H -0.2267 -2.8289 0.4724
H -1.0702 1.5453 3.6074
H -1.4778 -0.8850 3.2559
C -1.3770 -1.0276 0.6189
H -3.5896 -0.6700 -0.9172
H -1.2809 -1.4353 -1.4696
C 3.3199 0.6233 -2.3721
H -2.2518 -1.6722 0.7946
H -2.8669 0.3191 -2.1887
H 3.0198 0.4233 -3.4013
H -2.5252 1.0136 4.4624
C -0.3166 0.4688 -1.1315
H 2.5040 -1.5002 -0.7597
H -0.1301 -2.0319 2.0463
H 4.0522 1.4310 -2.3834
C -2.0816 1.1649 3.4793
O 1.0839 -1.2478 0.6562
H -0.2057 1.1065 -0.2546
C 2.1197 0.9929 -1.5073
H 1.7386 1.5986 0.5551
H 1.6594 1.8847 -1.9462
H 3.1058 0.5146 0.3661
H 3.2537 2.2015 -0.1246
H 3.8241 -0.2663 -1.9903
H 0.9641 -0.4495 -2.5730

Structure: CCO[C@@H]1COC[C@H](C(C)C)C[C@@H]1C

50
C15H27N4O3P
C 0.8046 0.7206 2.8884
P -0.6998 1.2854 0.6295
H -3.3093 -2.3259 -1.7788
C 2.1481 1.3552 0.8494
H -2.4218 -0.3988 0.0866
H -1.0800 2.4514 -1.4320
H 1.7880 0.0963 4.6916
C 0.9759 -0.8992 1.0029
O 2.0998 2.7008 1.3254
C 2.1223 -1.6287 1.7115
H -1.8622 3.3236 1.0790
H 2.1912 1.3275 -0.2376
H -1.3735 2.5687 2.5918
H 0.0381 -1.3299 1.3689
C -1.0420 2.8125 1.5848
C -0.1884 2.0380 -0.9603
N -0.8684 -3.1077 -2.7377
H -3.8128 1.0896 -3.1556
H -0.1754 3.4680 1.6279
H -0.8874 -1.8120 -0.4486
H -4.2545 -0.8634 -1.4608
C 0.9095 0.6176 1.3547
H 0.2227 1.2924 -1.6400
C -1.7643 0.9060 -4.0409
H 3.0505 0.8638 1.2197
C 2.0119 -1.4679 3.2219
N -1.1885 -0.7808 -2.8884
C -0.2738 -1.8217 -2.4324
H 2.8876 0.4926 3.3897
C 1.0587 -1.1535 -0.4923
C 1.9381 0.0014 3.6150
C -3.2471 -1.2836 -1.4750
C -2.8579 0.5975 -3.2137
H -0.2618 -3.8415 -2.3958
H -0.1517 0.2844 3.2001
H 0.6673 -1.5980 -2.9316
H 1.1063 -1.9755 3.5682
O 2.0456 -0.8727 -1.1526
H 3.0791 -1.2529 1.3482
H -1.6638 1.6932 -4.7682
N -0.0502 -1.7488 -1.0196
H 2.8818 3.1507 1.0021
H 0.7929 1.7696 3.1769
O -2.6975 -1.2982 -0.1622
H 2.0822 -2.6857 1.4397
H -0.9547 -3.2125 -3.7407
C -2.4595 -0.5010 -2.4790
H 2.8557 -1.9544 3.7129
N -0.7511 0.0734 -3.8357
H 0.5396 2.8342 -0.8073

Structure: CP(C)[C@@]1(CO)CCCC[C@@H]1C(=O)N[C@@H](N)n1nccc1CO